Reaction enthalpies from bond strengths (computed, gas phase, 298.15 K, bond dissociation enthalpies in kcal/mol, machine-learned potential, ±0.5 kcal/mol)

COC(C)CCS + Br -> CBr + COCCCS; broken C-C in COC(C)CCS 86.3, Br-H in Br 87.2; formed C-Br in CBr 70.2, C-H in COCCCS 95.2; ΔH 173.5 - 165.4 = 8.1 kcal/mol

O=C1CC(Cl)CO1 + Br -> O=C1OCC(Cl)C1Br + [H][H]; broken C-H in O=C1CC(Cl)CO1 96.1, Br-H in Br 87.2; formed C-Br in O=C1OCC(Cl)C1Br 62.7, H-H in [H][H] 104.1; ΔH 183.3 - 166.8 = 16.5 kcal/mol